Calculated positions (Å), relaxed molecules. Atoms in the order of the SMILES, hydrogens last

atom x y z
C1 1.413 -1.838 1.085
S2 1.732 -1.008 -0.478
O3 1.518 -1.994 -1.558
C4 0.260 -0.023 -0.460
C5 -0.769 0.000 -1.342
C6 -1.624 1.055 -0.893
C7 -1.045 1.588 0.214
S8 -1.592 2.807 1.326
O9 0.125 0.927 0.500
H10 2.255 -2.501 1.268
H11 0.488 -2.401 0.987
H12 1.341 -1.087 1.870
H13 -0.877 -0.649 -2.192
H14 -2.547 1.389 -1.334
H15 -0.679 3.735 1.008

Bonds of each atom but hydrogen, with their lengths:
C1: S2 1.798, H10 1.087, H11 1.087, H12 1.089
S2: C1 1.798, O3 1.478, C4 1.771
O3: S2 1.478
C4: S2 1.771, C5 1.355, O9 1.357
C5: C4 1.355, C6 1.430, H13 1.075
C6: C5 1.430, C7 1.358, H14 1.076
C7: C6 1.358, S8 1.738, O9 1.374
S8: C7 1.738, H15 1.340
O9: C4 1.357, C7 1.374

Double bond: S2=O3
Aromatic bonds: C4:C5, C4:O9, C5:C6, C6:C7, C7:O9

SMILES: C[S@@](=O)c1ccc(S)o1

atom x y z
C1 -0.765 2.594 -5.063
O2 -0.907 1.745 -3.916
C3 0.189 1.632 -3.182
O4 1.243 2.169 -3.411
C5 -0.030 0.712 -1.970
O6 -1.108 0.174 -1.807
C7 1.139 0.552 -1.096
C8 1.064 0.054 0.149
C9 -0.194 -0.391 0.860
O10 -0.666 -1.618 0.327
C11 0.073 -0.580 2.336
C12 -1.051 -1.149 3.226
C13 0.025 -1.949 3.993
C14 0.968 -1.762 2.784
H15 0.024 2.220 -5.710
H16 -1.724 2.565 -5.564
H17 -0.521 3.606 -4.749
H18 2.084 0.883 -1.499
H19 1.990 -0.035 0.706
H20 -0.961 0.381 0.732
H21 -1.032 -1.395 -0.537
H22 0.448 0.360 2.747
H23 -1.694 -1.806 2.644
H24 -1.659 -0.442 3.787
H25 0.383 -1.403 4.864
H26 -0.218 -2.968 4.286
H27 2.019 -1.561 2.985
H28 0.880 -2.588 2.081

Bonds of each atom but hydrogen, with their lengths:
C1: O2 1.434, H15 1.087, H16 1.082, H17 1.087
O2: C1 1.434, C3 1.324
C3: O2 1.324, O4 1.205, C5 1.537
O4: C3 1.205
C5: C3 1.537, O6 1.216, C7 1.468
O6: C5 1.216
C7: C5 1.468, C8 1.343, H18 1.079
C8: C7 1.343, C9 1.512, H19 1.084
C9: C8 1.512, O10 1.419, C11 1.512, H20 1.096
O10: C9 1.419, H21 0.964
C11: C9 1.512, C12 1.542, C14 1.549, H22 1.092
C12: C11 1.542, C13 1.545, H23 1.088, H24 1.088
C13: C12 1.545, C14 1.545, H25 1.089, H26 1.088
C14: C11 1.549, C13 1.545, H27 1.089, H28 1.088

Double bonds: C3=O4, C5=O6, C7=C8

SMILES: COC(=O)C(=O)/C=C\[C@@H](O)C1CCC1

atom x y z
O1 2.242 0.424 0.043
B2 1.706 -0.819 -0.031
O3 2.452 -1.858 0.410
C4 0.247 -1.088 -0.623
F5 0.054 -2.485 -0.724
C6 -0.926 -0.533 0.182
C7 -0.700 0.906 0.552
C8 -1.565 1.990 0.098
O9 -0.304 1.761 -0.541
H10 1.666 1.113 -0.299
H11 1.986 -2.688 0.279
H12 0.183 -0.700 -1.641
H13 -1.035 -1.121 1.095
H14 -1.843 -0.644 -0.396
H15 -0.114 1.082 1.446
H16 -1.622 2.907 0.669
H17 -2.425 1.753 -0.514

Bonds of each atom but hydrogen, with their lengths:
O1: B2 1.356, H10 0.961
B2: O1 1.356, O3 1.353, C4 1.597
O3: B2 1.353, H11 0.961
C4: B2 1.597, F5 1.414, C6 1.527, H12 1.091
F5: C4 1.414
C6: C4 1.527, C7 1.503, H13 1.091, H14 1.090
C7: C6 1.503, C8 1.459, O9 1.443, H15 1.083
C8: C7 1.459, O9 1.432, H16 1.082, H17 1.082
O9: C7 1.443, C8 1.432

SMILES: OB(O)[C@@H](F)C[C@@H]1CO1

atom x y z
O1 -0.701 -1.018 -1.365
C2 -0.709 0.111 -1.789
C3 -0.690 1.369 -0.961
S4 -0.976 1.203 0.813
S5 0.869 0.838 1.589
C6 0.890 -0.982 1.764
O7 1.196 -1.691 0.613
H8 -0.726 0.290 -2.878
H9 0.262 1.876 -1.134
H10 -1.470 2.033 -1.343
H11 1.679 -1.163 2.493
H12 -0.075 -1.260 2.191
H13 0.451 -1.607 0.004

Bonds of each atom but hydrogen, with their lengths:
O1: C2 1.206
C2: O1 1.206, C3 1.506, H8 1.104
C3: C2 1.506, S4 1.805, H9 1.092, H10 1.093
S4: C3 1.805, S5 2.035
S5: S4 2.035, C6 1.829
C6: S5 1.829, O7 1.386, H11 1.089, H12 1.091
O7: C6 1.386, H13 0.966

Double bond: O1=C2

SMILES: O=CCSSCO

atom x y z
C1 -1.641 3.067 2.528
S2 -0.160 2.632 1.610
C3 -0.779 1.202 0.775
O4 -1.909 0.795 0.918
C5 0.239 0.577 -0.103
C6 -0.069 -0.511 -0.808
C7 0.904 -1.192 -1.728
O8 2.127 -0.520 -1.814
C9 1.144 -2.618 -1.263
O10 2.228 -3.029 -0.945
O11 0.026 -3.350 -1.253
H12 -1.916 2.256 3.195
H13 -1.403 3.961 3.100
H14 -2.458 3.266 1.841
H15 1.220 1.026 -0.165
H16 -1.063 -0.935 -0.736
H17 0.445 -1.259 -2.721
H18 2.801 -1.132 -1.492
H19 0.265 -4.232 -0.939

Bonds of each atom but hydrogen, with their lengths:
C1: S2 1.796, H12 1.085, H13 1.088, H14 1.086
S2: C1 1.796, C3 1.768
C3: S2 1.768, O4 1.210, C5 1.483
O4: C3 1.210
C5: C3 1.483, C6 1.333, H15 1.081
C6: C5 1.333, C7 1.502, H16 1.083
C7: C6 1.502, O8 1.398, C9 1.519, H17 1.096
O8: C7 1.398, H18 0.966
C9: C7 1.519, O10 1.202, O11 1.336
O10: C9 1.202
O11: C9 1.336, H19 0.966

Double bonds: C3=O4, C5=C6, C9=O10

SMILES: CSC(=O)/C=C/[C@@H](O)C(=O)O

atom x y z
C1 -1.859 -1.374 0.811
C2 -1.697 0.123 0.589
C3 -0.242 0.586 0.585
C4 0.617 -0.036 -0.513
O5 0.123 0.279 -1.827
B6 2.108 0.493 -0.471
O7 2.838 0.316 0.662
O8 2.647 1.125 -1.544
H9 -2.910 -1.648 0.898
H10 -1.353 -1.685 1.726
H11 -1.438 -1.956 -0.010
H12 -2.227 0.664 1.374
H13 -2.186 0.418 -0.345
H14 -0.208 1.673 0.483
H15 0.220 0.340 1.544
H16 0.625 -1.124 -0.383
H17 -0.779 -0.035 -1.905
H18 3.722 0.678 0.578
H19 1.997 1.163 -2.252

Bonds of each atom but hydrogen, with their lengths:
C1: C2 1.522, H9 1.090, H10 1.091, H11 1.091
C2: C1 1.522, C3 1.527, H12 1.091, H13 1.095
C3: C2 1.527, C4 1.527, H14 1.092, H15 1.093
C4: C3 1.527, O5 1.439, B6 1.583, H16 1.096
O5: C4 1.439, H17 0.958
B6: C4 1.583, O7 1.359, O8 1.357
O7: B6 1.359, H18 0.959
O8: B6 1.357, H19 0.962

SMILES: CCC[C@@H](O)B(O)O

atom x y z
C1 0.435 -0.768 1.960
P2 -0.818 -0.080 0.808
C3 -1.136 1.535 1.622
C4 0.338 0.518 -0.474
N5 -0.268 0.925 -1.760
C6 0.615 -0.243 -1.717
C7 -0.061 -1.548 -1.994
F8 0.618 -2.565 -1.327
H9 1.241 -0.060 2.164
H10 -0.045 -1.030 2.902
H11 0.856 -1.674 1.527
H12 -1.721 2.164 0.952
H13 -0.210 2.052 1.884
H14 -1.719 1.374 2.529
H15 1.165 1.129 -0.116
H16 0.231 1.721 -2.138
H17 1.610 -0.139 -2.131
H18 -0.044 -1.785 -3.057
H19 -1.087 -1.525 -1.634

Bonds of each atom but hydrogen, with their lengths:
C1: P2 1.836, H9 1.092, H10 1.089, H11 1.089
P2: C1 1.836, C3 1.836, C4 1.827
C3: P2 1.836, H12 1.089, H13 1.092, H14 1.090
C4: P2 1.827, N5 1.479, C6 1.484, H15 1.089
N5: C4 1.479, C6 1.465, H16 1.013
C6: C4 1.484, N5 1.465, C7 1.496, H17 1.083
C7: C6 1.496, F8 1.393, H18 1.089, H19 1.088
F8: C7 1.393

SMILES: CP(C)[C@@H]1N[C@@H]1CF

atom x y z
N1 -2.268 0.682 -1.849
C2 -1.558 0.157 -0.814
O3 -2.051 -0.636 -0.032
C4 -0.160 0.662 -0.734
C5 0.778 0.244 0.132
C6 0.623 -0.789 1.149
N7 1.532 -1.169 1.979
S8 3.054 -0.420 1.951
H9 -1.843 1.262 -2.546
H10 -3.200 0.342 -1.998
H11 0.115 1.431 -1.446
H12 1.754 0.711 0.062
H13 -0.330 -1.293 1.221
H14 3.552 -1.185 2.924

Bonds of each atom but hydrogen, with their lengths:
N1: C2 1.360, H9 1.001, H10 1.003
C2: N1 1.360, O3 1.218, C4 1.489
O3: C2 1.218
C4: C2 1.489, C5 1.343, H11 1.083
C5: C4 1.343, C6 1.458, H12 1.084
C6: C5 1.458, N7 1.288, H13 1.080
N7: C6 1.288, S8 1.697
S8: N7 1.697, H14 1.334

Double bonds: C2=O3, C4=C5, C6=N7

SMILES: NC(=O)/C=C\C=N/S